**Tautomers, computed (gas phase, 298.15 K, from a machine-learned potential, ±0.6 kcal/mol)**

tautomer A: tautomer B | ΔH (A to B) (kcal/mol) | ΔG (A to B) (kcal/mol)
COC(=O)CNC(=O)C(N)S(C)(=O)=O: COC(=O)CN=C(O)C(N)S(C)(=O)=O | 18.9 | 19.0
COC(=O)CNC(=O)C(N)S(C)(=O)=O: COC(O)=CNC(=O)C(N)S(C)(=O)=O | 24.2 | 24.3
COC(=O)CNC(=O)C(N)S(C)(=O)=O: COC(O)=CNC(O)C(=N)S(C)(=O)=O | 55.2 | 54.3
COC(=O)CNC(=O)C(N)S(C)(=O)=O: COC(=O)CNC(O)C(=N)S(C)(=O)=O | 29.1 | 28.8
CCC1CCC(=O)C(S(C)(=O)=O)C1: CCC1CCC(O)=C(S(C)(=O)=O)C1 | 0.2 | 0.7
CCC1CCC(=O)C(S(C)(=O)=O)C1: CCC1CC=C(O)C(S(C)(=O)=O)C1 | 5.1 | 5.4